Enthalpies of isomers (calculated, isolated molecules, 298.15 K):

C5H9BO4 (±1.9 kJ/mol):

isomer: ΔH relative to the lowest isomer listed (kJ/mol)
COC(=O)/C=C(/C)B(O)O: 0
CC(=O)OC/C=C/B(O)O: 17
COC(=O)C/C=C/B(O)O: 26
COC(=O)[C@@H]1C[C@@H]1B(O)O: 29
CO/C=C\[C@@H](C=O)B(O)O: 114
C#C[C@@](O)(CB(O)O)OC: 191

C10H18N6O3 (±3 kJ/mol):

CCO[C@@]1(NN)CCCc2n[nH]nc2CN1C(=O)O: 0
CN(N)[C@@](N)(O)c1nc(CC(=O)[C@H]2CCNC2)no1: 117
OCCO/C(=N\O)n1nncc1NC[C@@H]1CCCN1: 249

C11H14O2 (±2 kJ/mol):

C[C@@H](CC(=O)O)Cc1ccccc1: 0
C[C@@H](CCC(=O)O)c1ccccc1: 1
CC(C)COc1cccc(C=O)c1: 113
OCCC/C(O)=C/c1ccccc1: 121
COCc1ccc(CC(C)=O)cc1: 131
Cc1ccc(CO/C=C/CO)cc1: 184
C#CC[C@@H]1CC[C@@H](CC(C)=O)C1=O: 227
C=C[C@@H](C#CC)OC(=O)CC(=C)C: 328

C11H11FO3 (±1 kJ/mol):

COc1ccc(C(=O)/C=C/[C@@H](O)F)cc1: 0
COc1ccc(C(=O)/C=C\[C@@H](O)F)cc1: 1

C5H12N2O (±0.8 kJ/mol):

CN(C)[C@@H]1N[C@@H]1CO: 0
CN(C)[C@@H]1N[C@H]1CO: 3

C10H16N6O2 (±1.2 kJ/mol):

N#C[C@@H]1CC[C@H](CC(O)O)[C@H]1NCc1nn[nH]n1: 0
N#C[C@@H]1CC[C@@H](CC(O)O)[C@H]1NCc1nn[nH]n1: 4
N#C[C@@H]1CC[C@@H](CC(O)O)[C@@H]1NCc1nn[nH]n1: 5
N#C[C@@H]1CC[C@H](CC(O)O)[C@@H]1NCc1nn[nH]n1: 7

C7H9NO4 (±2 kJ/mol):

COC(=O)c1ncoc1[C@@H](C)O: 0
O=C(O)[C@@H](NCO)c1ccco1: 27
NC(=O)CC(=O)C(=O)C[C@@H]1CO1: 77
CC(=O)ON1C[C@@H](C=O)CC1=O: 90
COCc1cc(C(=O)OC)on1: 172
C=C(C)/C(O)=C/C(=O)C[N+](=O)[O-]: 288

C9H16N2O4S2 (±1.1 kJ/mol):

CS(=O)(=O)/C(=N/O)[C@@H]1CS[C@H]2COCN[C@@H]2C1: 0
CS(=O)(=O)/C(=N/O)[C@@H]1CS[C@H]2COCN[C@H]2C1: 7
CS(=O)(=O)/C(=N/O)[C@@H]1CS[C@@H]2COCN[C@H]2C1: 18
CS(=O)(=O)/C(=N\O)[C@@H]1CS[C@@H]2COCN[C@H]2C1: 46